# Conformers (computed, isolated molecules, atoms numbered as in the SMILES, hydrogens last, machine-learned potential, ±0.4 kJ/mol)

## C=CC[C@H](N)CC(C)=O

conformer	shape	ΔE (kJ/mol)
1	C1-C2-C3-C4 -119°; C2-C3-C4-N5 -174°; C3-C4-N5-H16 170°; C3-C4-C6-C7 -175°; C4-C6-C7-C8 -176°	0.00
2	C1-C2-C3-C4 -108°; C2-C3-C4-N5 -61°; C3-C4-N5-H16 174°; C3-C4-C6-C7 -175°; C4-C6-C7-C8 -177°; hydrogen bond N5-H···O9 2.29 Å	2.77
3	C1-C2-C3-C4 114°; C2-C3-C4-N5 -64°; C3-C4-N5-H16 58°; C3-C4-C6-C7 67°; C4-C6-C7-C8 -179°; hydrogen bond N5-H···O9 2.27 Å	4.39
4	C1-C2-C3-C4 -121°; C2-C3-C4-N5 -170°; C3-C4-N5-H16 -64°; C3-C4-C6-C7 -173°; C4-C6-C7-C8 178°	4.57
5	C1-C2-C3-C4 -119°; C2-C3-C4-N5 177°; C3-C4-N5-H16 173°; C3-C4-C6-C7 -82°; C4-C6-C7-C8 150°	7.67

## C=CC[C@H](N)CCO

conformer	shape	ΔE (kJ/mol)
1	C1-C2-C3-C4 -120°; C2-C3-C4-N5 -171°; C3-C4-N5-H15 -57°; C3-C4-C6-C7 -172°; C4-C6-C7-O8 -69°; hydrogen bond O8-H···N5 1.99 Å	0.00
2	C1-C2-C3-C4 -10°; C2-C3-C4-N5 -71°; C3-C4-N5-H15 170°; C3-C4-C6-C7 57°; C4-C6-C7-O8 64°; hydrogen bond O8-H···N5 1.97 Å	3.78
3	C1-C2-C3-C4 -104°; C2-C3-C4-N5 62°; C3-C4-N5-H15 -61°; C3-C4-C6-C7 171°; C4-C6-C7-O8 44°	8.22
4	C1-C2-C3-C4 113°; C2-C3-C4-N5 -62°; C3-C4-N5-H15 58°; C3-C4-C6-C7 -168°; C4-C6-C7-O8 68°	9.87
5	C1-C2-C3-C4 113°; C2-C3-C4-N5 -64°; C3-C4-N5-H15 61°; C3-C4-C6-C7 -162°; C4-C6-C7-O8 -63°; hydrogen bond N5-H···O8 2.18 Å	10.00

## C=CC[C@H](N)C[N+](=O)[O-]

conformer	shape	ΔE (kJ/mol)
1	C1-C2-C3-C4 112°; C2-C3-C4-N5 -63°; C3-C4-N5-H16 -70°; C3-C4-C6-N7 51°; C4-C6-N7-O8 -110°; hydrogen bond N5-H···O9 2.26 Å	0.00
2	C1-C2-C3-C4 -103°; C2-C3-C4-N5 65°; C3-C4-N5-H16 -179°; C3-C4-C6-N7 -58°; C4-C6-N7-O8 -73°	1.07
3	C1-C2-C3-C4 -114°; C2-C3-C4-N5 -171°; C3-C4-N5-H16 55°; C3-C4-C6-N7 53°; C4-C6-N7-O8 -130°; hydrogen bond N5-H···O9 2.24 Å	1.14
4	C1-C2-C3-C4 -103°; C2-C3-C4-N5 65°; C3-C4-N5-H16 -61°; C3-C4-C6-N7 -175°; C4-C6-N7-O8 -101°	1.35
5	C1-C2-C3-C4 -112°; C2-C3-C4-N5 -168°; C3-C4-N5-H16 -58°; C3-C4-C6-N7 69°; C4-C6-N7-O8 89°	1.55